Calculated conformers (isolated molecules, atoms numbered as in the SMILES, hydrogens last, machine-learned potential, ±0.1 kcal/mol)

N#C[C@H]1C[C@H]1/C=C\C(N)=O:

conformer: shape, ΔE (kcal/mol)
1: C4-C5-C6-C7 -144°; C6-C7-C8-N9 -177°; C7-C8-N9-H17 176°, 0.00
2: C4-C5-C6-C7 138°; C6-C7-C8-N9 -160°; C7-C8-N9-H17 169°, 2.14
3: C4-C5-C6-C7 149°; C6-C7-C8-N9 -167°; C7-C8-N9-H17 170°, 2.18
4: C4-C5-C6-C7 -5°; C6-C7-C8-N9 102°; C7-C8-N9-H17 -179°, 3.91

N#C[C@H]1C[C@@H]1/C=C/C(N)=O:

1: C4-C5-C6-C7 148°; C6-C7-C8-N9 -179°; C7-C8-N9-H17 7°, 0.00
2: C4-C5-C6-C7 19°; C6-C7-C8-N9 -178°; C7-C8-N9-H17 6°, 1.62
3: C4-C5-C6-C7 18°; C6-C7-C8-N9 -24°; C7-C8-N9-H17 -173°, 2.87
4: C4-C5-C6-C7 -91°; C6-C7-C8-N9 25°; C7-C8-N9-H17 24°, 3.28

C=CC/C=C/N(C)COC(C)=O:

1: C1-C2-C3-C4 115°; C2-C3-C4-C5 -14°; C4-C5-N6-C7 7°; C5-N6-C8-O9 -69°; N6-C8-O9-C10 -92°, 0.00
2: C1-C2-C3-C4 -117°; C2-C3-C4-C5 -115°; C4-C5-N6-C7 7°; C5-N6-C8-O9 -76°; N6-C8-O9-C10 179°, 0.13
3: C1-C2-C3-C4 125°; C2-C3-C4-C5 -112°; C4-C5-N6-C7 6°; C5-N6-C8-O9 -69°; N6-C8-O9-C10 -93°, 0.18
4: C1-C2-C3-C4 -10°; C2-C3-C4-C5 116°; C4-C5-N6-C7 8°; C5-N6-C8-O9 -74°; N6-C8-O9-C10 178°, 0.18
5: C1-C2-C3-C4 115°; C2-C3-C4-C5 -12°; C4-C5-N6-C7 8°; C5-N6-C8-O9 -75°; N6-C8-O9-C10 179°, 0.60

C=CC/C=C\N(C)COC(C)=O:

1: C1-C2-C3-C4 -8°; C2-C3-C4-C5 78°; C4-C5-N6-C7 8°; C5-N6-C8-O9 70°; N6-C8-O9-C10 88°, 0.00
2: C1-C2-C3-C4 10°; C2-C3-C4-C5 -88°; C4-C5-N6-C7 -9°; C5-N6-C8-O9 79°; N6-C8-O9-C10 -178°, 0.57
3: C1-C2-C3-C4 -128°; C2-C3-C4-C5 95°; C4-C5-N6-C7 150°; C5-N6-C8-O9 82°; N6-C8-O9-C10 -177°, 0.62
4: C1-C2-C3-C4 -118°; C2-C3-C4-C5 -99°; C4-C5-N6-C7 -149°; C5-N6-C8-O9 -79°; N6-C8-O9-C10 -177°, 1.56
5: C1-C2-C3-C4 117°; C2-C3-C4-C5 96°; C4-C5-N6-C7 8°; C5-N6-C8-O9 -78°; N6-C8-O9-C10 178°, 1.65

C=Cc1c(OCC)cccc1Oc1nc2c(s1)C[C@H](O)C2:

1: C1-C2-C3-C4 -157°; C3-C4-O5-C6 -180°; C4-O5-C6-C7 179°; C10-C11-O12-C13 -103°; C11-O12-C13-N14 -168°, 0.00
2: C1-C2-C3-C4 -150°; C3-C4-O5-C6 -179°; C4-O5-C6-C7 179°; C10-C11-O12-C13 -101°; C11-O12-C13-N14 7°, 0.93
3: C1-C2-C3-C4 145°; C3-C4-O5-C6 180°; C4-O5-C6-C7 -180°; C10-C11-O12-C13 -71°; C11-O12-C13-N14 -5°, 0.96
4: C1-C2-C3-C4 -157°; C3-C4-O5-C6 -179°; C4-O5-C6-C7 179°; C10-C11-O12-C13 -101°; C11-O12-C13-N14 -171°, 1.10

CCO[C@H]1CC[C@H](NC(=O)Nc2ccccc2)N[C@H](CC)C1:

1: C1-C2-O3-C4 172°; C2-O3-C4-C5 66°; C6-C7-N8-C9 158°; C7-N8-C9-O10 -152°; N8-C9-N11-C12 180°; hydrogen bond N11-H···N18 2.00 Å, 0.00
2: C1-C2-O3-C4 -169°; C2-O3-C4-C5 170°; C6-C7-N8-C9 170°; C7-N8-C9-O10 -7°; N8-C9-N11-C12 180°, 1.83
3: C1-C2-O3-C4 -109°; C2-O3-C4-C5 72°; C6-C7-N8-C9 -61°; C7-N8-C9-O10 145°; N8-C9-N11-C12 173°; hydrogen bond N11-H···N18 1.96 Å, 1.83
4: C1-C2-O3-C4 -61°; C2-O3-C4-C5 177°; C6-C7-N8-C9 167°; C7-N8-C9-O10 -9°; N8-C9-N11-C12 -178°, 2.11
5: C1-C2-O3-C4 -171°; C2-O3-C4-C5 -53°; C6-C7-N8-C9 -55°; C7-N8-C9-O10 152°; N8-C9-N11-C12 178°; hydrogen bond N11-H···N18 2.00 Å, 2.27